Geometry, computed (isolated molecules, Å, at the energy minimum)

Fc1ccc(CCCCCl)cc1, C10H12ClF:

24
C10H12ClF
F 0.232 -2.452 3.892
C 0.134 -2.041 2.617
C -1.111 -1.727 2.108
C -1.198 -1.303 0.785
C -0.065 -1.193 -0.018
C -0.155 -0.695 -1.436
C 0.365 0.735 -1.601
C -0.452 1.749 -0.815
C 0.060 3.167 -0.943
Cl -0.077 3.774 -2.624
C 1.174 -1.522 0.537
C 1.285 -1.948 1.855
H -1.985 -1.816 2.735
H -2.167 -1.054 0.373
H -1.193 -0.740 -1.768
H 0.415 -1.358 -2.089
H 1.408 0.781 -1.273
H 0.353 1.001 -2.658
H -0.432 1.493 0.248
H -1.496 1.714 -1.133
H 1.112 3.238 -0.679
H -0.510 3.857 -0.329
H 2.066 -1.450 -0.071
H 2.238 -2.209 2.290

Rotational constants (GHz): 2.115, 0.281, 0.274

Fc1ccc(CCCc2cccs2)cc1, C13H13FS:

28
C13H13FS
F 0.590 4.877 0.021
C 0.488 3.595 -0.374
C -0.369 3.285 -1.415
C -0.467 1.958 -1.818
C 0.275 0.953 -1.194
C 0.129 -0.484 -1.621
C -1.243 -1.069 -1.276
C -1.557 -1.041 0.221
C -0.576 -1.807 1.054
C 0.182 -1.354 2.097
C 1.021 -2.356 2.662
C 0.887 -3.559 2.032
S -0.257 -3.475 0.759
C 1.128 1.311 -0.152
C 1.243 2.634 0.267
H -0.936 4.069 -1.895
H -1.130 1.704 -2.635
H 0.907 -1.081 -1.144
H 0.282 -0.562 -2.699
H -1.289 -2.099 -1.638
H -2.020 -0.515 -1.805
H -1.558 -0.009 0.576
H -2.564 -1.432 0.379
H 0.137 -0.332 2.445
H 1.690 -2.191 3.492
H 1.394 -4.484 2.245
H 1.709 0.545 0.343
H 1.905 2.919 1.072

Rotational constants (GHz): 1.200, 0.271, 0.237

N#CCCCC(F)(F)F, C5H6F3N:

15
C5H6F3N
N -3.179 -0.382 0.702
C -2.173 0.062 1.057
C -0.874 0.600 1.465
C 0.280 -0.072 0.721
C 0.180 0.135 -0.783
C 1.331 -0.490 -1.520
F 2.508 0.018 -1.128
F 1.391 -1.813 -1.322
F 1.233 -0.289 -2.837
H -0.766 0.457 2.539
H -0.877 1.674 1.278
H 1.214 0.348 1.092
H 0.287 -1.138 0.947
H -0.734 -0.306 -1.178
H 0.179 1.196 -1.034

Rotational constants (GHz): 3.271, 0.787, 0.729